Reaction enthalpies from bond strengths, calculated (gas phase, 298.15 K, bond dissociation enthalpies in kJ/mol, ±2 kJ/mol)

NC(CF)CCc1ccccc1 + hydrogen, [H][H] -> CCC(N)CF + benzene, c1ccccc1; broken C-C in NC(CF)CCc1ccccc1 429.4, H-H in hydrogen, [H][H] 435.4; formed C-H in CCC(N)CF 423.2, C-H in benzene, c1ccccc1 471.0; ΔH 864.8 - 894.2 = -29.4 kJ/mol

NC(CF)CF + hydrogen chloride, Cl -> FCCl + NCCF; broken C-C in NC(CF)CF 349.7, Cl-H in hydrogen chloride, Cl 431.1; formed C-Cl in FCCl 355.1, C-H in NCCF 381.2; ΔH 780.8 - 736.3 = 44.5 kJ/mol

NC(CO)CCc1ccccc1 + chlorine, ClCl -> NCl + OCC(Cl)CCc1ccccc1; broken N-C in NC(CO)CCc1ccccc1 371.5, Cl-Cl in chlorine, ClCl 242.0; formed N-Cl in NCl 256.4, C-Cl in OCC(Cl)CCc1ccccc1 368.9; ΔH 613.5 - 625.3 = -11.8 kJ/mol

NC(CS)CC1CC1 + chlorine, ClCl -> SCC(Cl)CC1CC1 + NCl; broken C-N in NC(CS)CC1CC1 360.5, Cl-Cl in chlorine, ClCl 242.0; formed C-Cl in SCC(Cl)CC1CC1 352.9, N-Cl in NCl 256.4; ΔH 602.5 - 609.3 = -6.8 kJ/mol